Calculated tautomers (gas phase, 298.15 K, ±2 kJ/mol)

tautomer A: tautomer B, ΔH (A to B) (kJ/mol), ΔG (A to B) (kJ/mol)
CC(=O)Nc1ccc(C(F)(F)F)o1: CC(O)=Nc1ccc(C(F)(F)F)o1, 31, 35
CC(=O)Nc1ccc(C(F)(F)F)o1: CC(=O)N=C1CC=C(C(F)(F)F)O1, 52, 54
CC(=O)Nc1ccc(C(F)(F)F)o1: C=C(O)Nc1ccc(C(F)(F)F)o1, 102, 103
CC(=O)Nc1ccc(C(F)(F)F)o1: C=C(O)N=C1CC=C(C(F)(F)F)O1, 125, 129
CC(=O)Nc1ccc(CO)o1: C=C(O)Nc1ccc(CO)o1, 104, 105
CC(=O)Nc1ccc(CO)o1: CC(O)=Nc1ccc(CO)o1, 29, 33
CC(=O)Nc1ccc(CO)o1: CC(=O)N=C1CC=C(CO)O1, 41, 43
CC(=O)Nc1ccc(CO)o1: C=C(O)N=C1CC=C(CO)O1, 115, 119
CC(=O)Nc1ccc(N(C)C)o1: CC(O)=Nc1ccc(N(C)C)o1, 29, 32
CC(=O)Nc1ccc(N(C)C)o1: CC(=O)N=C1CC=C(N(C)C)O1, 30, 32
CC(=O)Nc1ccc(N(C)C)o1: C=C(O)N=C1CC=C(N(C)C)O1, 102, 106
CC(=O)Nc1ccc(N(C)C)o1: C=C(O)Nc1ccc(N(C)C)o1, 105, 106
CC(=O)Nc1ccc(OC(C)=O)o1: C=C(O)Oc1ccc(N=C(C)O)o1, 146, 151
CC(=O)Nc1ccc(OC(C)=O)o1: C=C(O)Nc1ccc(OC(=C)O)o1, 214, 217
CC(=O)Nc1ccc(OC(C)=O)o1: C=C(O)N=C1CC=C(OC(C)=O)O1, 111, 113
CC(=O)Nc1ccc(OC(C)=O)o1: CC(=O)Oc1ccc(N=C(C)O)o1, 29, 32
CC(=O)Nc1ccc(S(C)(=O)=O)o1: C=C(O)Nc1ccc(S(C)(=O)=O)o1, 99, 101
CC(=O)Nc1ccc(S(C)(=O)=O)o1: CC(O)=Nc1ccc(S(C)(=O)=O)o1, 30, 33
CC(=O)Nc1ccc(S(C)(=O)=O)o1: CC(=O)N=C1CC=C(S(C)(=O)=O)O1, 55, 56
CC(=O)Nc1ccc(S(C)(=O)=O)o1: C=C(O)N=C1CC=C(S(C)(=O)=O)O1, 128, 131
2-acetamidofuran (CC(=O)Nc1ccco1): CC(=O)N=C1CC=CO1, 44, 47
2-acetamidofuran (CC(=O)Nc1ccco1): CC(O)=Nc1ccco1, 30, 33
2-acetamidofuran (CC(=O)Nc1ccco1): C=C(O)Nc1ccco1, 101, 101
2-acetamidofuran (CC(=O)Nc1ccco1): C=C(O)N=C1CC=CO1, 119, 122
CC(=O)Oc1ccc(-c2ccccc2)o1: C=C(O)Oc1ccc(-c2ccccc2)o1, 103, 104
CC(=O)Oc1ccc(-c2ccncc2)o1: C=C(O)Oc1ccc(-c2ccncc2)o1, 111, 112
CC(=O)Oc1ccc(C(=O)N=[N+]=[N-])o1: C=C(O)Oc1ccc(C(=O)N=[N+]=[N-])o1, 110, 111
CC(=O)Oc1ccc(C2CC2)o1: C=C(O)Oc1ccc(C2CC2)o1, 111, 113
CC(=O)Oc1ccc(C=O)o1: C=C(O)Oc1ccc(C=O)o1, 110, 112
CC(=O)Oc1ccc(CN)o1: C=C(O)Oc1ccc(CN)o1, 111, 112